## Isomers, computed (gas phase, 298.15 K)

### C10H12N4O4S2 (±0.04 eV)

isomer: relative enthalpy (eV)
COc1ccc(Sc2n[nH]cc2NO)c(S(N)(=O)=O)c1: 0.000
C[C@@H]1Cc2cnsc2N[C@H]1S(=O)(=O)c1cc(NO)no1: 1.053

### C5H5F3O (±0.008 eV)

CC(=O)/C=C/C(F)(F)F: 0.000
CC(=O)/C=C\C(F)(F)F: 0.238